# Effects of one substituent (calculated, isolated molecules, 298.15 K, machine-learned potential, ±2 kJ/mol)

## Bond dissociation enthalpy

| substituent | molecule | product | bond dissociation enthalpy (kJ/mol) |
| --- | --- | --- | --- |
| methylthio | CSN1CCC(C(F)(F)F)CC1 | CSN1C[CH]C(C(F)(F)F)CC1 + [H] | 409.8 |
| mercapto | FC(F)(F)C1CCN(S)CC1 | FC(F)(F)C1[CH]CN(S)CC1 + [H] | 417.0 |
| vinyl | C=CN1CCC(C(F)(F)F)CC1 | C=CN1C[CH]C(C(F)(F)F)CC1 + [H] | 422.9 |
| H | FC(F)(F)C1CCNCC1 | FC(F)(F)C1[CH]CNCC1 + [H] | 423.4 |
| hydroxy | ON1CCC(C(F)(F)F)CC1 | ON1C[CH]C(C(F)(F)F)CC1 + [H] | 423.6 |
| methoxy | CON1CCC(C(F)(F)F)CC1 | CON1C[CH]C(C(F)(F)F)CC1 + [H] | 423.9 |
| ethyl | CCN1CCC(C(F)(F)F)CC1 | CCN1C[CH]C(C(F)(F)F)CC1 + [H] | 424.1 |
| tert-butyl | CC(C)(C)N1CCC(C(F)(F)F)CC1 | CC(C)(C)N1C[CH]C(C(F)(F)F)CC1 + [H] | 424.1 |
| acetamido | CC(=O)NN1CCC(C(F)(F)F)CC1 | CC(=O)NN1C[CH]C(C(F)(F)F)CC1 + [H] | 424.2 |
| amino | NN1CCC(C(F)(F)F)CC1 | NN1C[CH]C(C(F)(F)F)CC1 + [H] | 424.2 |
| acetyl | CC(=O)N1CCC(C(F)(F)F)CC1 | CC(=O)N1C[CH]C(C(F)(F)F)CC1 + [H] | 424.2 |
| fluoro | FN1CCC(C(F)(F)F)CC1 | FN1C[CH]C(C(F)(F)F)CC1 + [H] | 424.3 |
| cyclopropyl | FC(F)(F)C1CCN(C2CC2)CC1 | FC(F)(F)C1[CH]CN(C2CC2)CC1 + [H] | 424.3 |
| chloro | FC(F)(F)C1CCN(Cl)CC1 | FC(F)(F)C1[CH]CN(Cl)CC1 + [H] | 424.3 |
| aminomethyl | NCN1CCC(C(F)(F)F)CC1 | NCN1C[CH]C(C(F)(F)F)CC1 + [H] | 424.3 |
| benzyl | FC(F)(F)C1CCN(Cc2ccccc2)CC1 | FC(F)(F)C1[CH]CN(Cc2ccccc2)CC1 + [H] | 424.4 |
| methyl | CN1CCC(C(F)(F)F)CC1 | CN1C[CH]C(C(F)(F)F)CC1 + [H] | 424.4 |
| bromo | FC(F)(F)C1CCN(Br)CC1 | FC(F)(F)C1[CH]CN(Br)CC1 + [H] | 424.4 |
| isopropyl | CC(C)N1CCC(C(F)(F)F)CC1 | CC(C)N1C[CH]C(C(F)(F)F)CC1 + [H] | 424.6 |
| hydroxymethyl | OCN1CCC(C(F)(F)F)CC1 | OCN1C[CH]C(C(F)(F)F)CC1 + [H] | 424.6 |
| methoxycarbonyl | COC(=O)N1CCC(C(F)(F)F)CC1 | COC(=O)N1C[CH]C(C(F)(F)F)CC1 + [H] | 424.7 |
| carboxy | O=C(O)N1CCC(C(F)(F)F)CC1 | O=C(O)N1C[CH]C(C(F)(F)F)CC1 + [H] | 425.0 |
| ethynyl | C#CN1CCC(C(F)(F)F)CC1 | C#CN1C[CH]C(C(F)(F)F)CC1 + [H] | 425.0 |
| formyl | O=CN1CCC(C(F)(F)F)CC1 | O=CN1C[CH]C(C(F)(F)F)CC1 + [H] | 425.1 |
| acetoxy | CC(=O)ON1CCC(C(F)(F)F)CC1 | CC(=O)ON1C[CH]C(C(F)(F)F)CC1 + [H] | 425.1 |
| phenyl | FC(F)(F)C1CCN(c2ccccc2)CC1 | FC(F)(F)C1[CH]CN(c2ccccc2)CC1 + [H] | 425.1 |
| nitro | O=[N+]([O-])N1CCC(C(F)(F)F)CC1 | O=[N+]([O-])N1C[CH]C(C(F)(F)F)CC1 + [H] | 425.2 |
| carbamoyl | NC(=O)N1CCC(C(F)(F)F)CC1 | NC(=O)N1C[CH]C(C(F)(F)F)CC1 + [H] | 425.7 |
| cyano | N#CN1CCC(C(F)(F)F)CC1 | N#CN1C[CH]C(C(F)(F)F)CC1 + [H] | 425.8 |
| dimethylamino | CN(C)N1CCC(C(F)(F)F)CC1 | CN(C)N1C[CH]C(C(F)(F)F)CC1 + [H] | 425.8 |
| trifluoromethyl | FC(F)(F)C1CCN(C(F)(F)F)CC1 | FC(F)(F)C1[CH]CN(C(F)(F)F)CC1 + [H] | 425.8 |
| methylsulfonyl | CS(=O)(=O)N1CCC(C(F)(F)F)CC1 | CS(=O)(=O)N1C[CH]C(C(F)(F)F)CC1 + [H] | 426.4 |

| substituent | molecule | product | bond dissociation enthalpy (kJ/mol) |
| --- | --- | --- | --- |
| ethynyl | C#CC(N)C(=O)NCCC=C | C#C[C](N)C(=O)NCCC=C + [H] | 298.2 |
| methyl | C=CCCNC(=O)C(C)N | C=CCCNC(=O)[C](C)N + [H] | 345.9 |
| cyclopropyl | C=CCCNC(=O)C(N)C1CC1 | C=CCCNC(=O)[C](N)C1CC1 + [H] | 348.6 |
| H | C=CCCNC(=O)CN | C=CCCNC(=O)[CH]N + [H] | 348.9 |
| chloro | C=CCCNC(=O)C(N)Cl | C=CCCNC(=O)[C](N)Cl + [H] | 356.5 |
| tert-butyl | C=CCCNC(=O)C(N)C(C)(C)C | C=CCCNC(=O)[C](N)C(C)(C)C + [H] | 362.8 |

## Proton affinity

| substituent | molecule | product | proton affinity (kJ/mol) |
| --- | --- | --- | --- |
| trifluoromethoxy | CC(=O)OOC(=O)COC(F)(F)F | CC(=[OH+])OOC(=O)COC(F)(F)F | 766.0 |
| cyano | CC(=O)OOC(=O)CC#N | CC(=[OH+])OOC(=O)CC#N | 777.9 |
| chloro | CC(=O)OOC(=O)CCl | CC(=[OH+])OOC(=O)CCl | 786.3 |
| H | CC(=O)OOC(C)=O | CC(=O)OOC(C)=[OH+] | 792.1 |
| bromo | CC(=O)OOC(=O)CBr | CC(=[OH+])OOC(=O)CBr | 793.7 |
| difluoromethyl | CC(=O)OOC(=O)CC(F)F | CC(=[OH+])OOC(=O)CC(F)F | 796.0 |
| methyl | CCC(=O)OOC(C)=O | CCC(=O)OOC(C)=[OH+] | 797.6 |
| ethyl | CCCC(=O)OOC(C)=O | CCCC(=O)OOC(C)=[OH+] | 798.8 |
| nitro | CC(=O)OOC(=O)C[N+](=O)[O-] | CC(=[OH+])OOC(=O)C[N+](=O)[O-] | 799.5 |
| 4-pyridyl | CC(=O)OOC(=O)Cc1ccncc1 | CC(=[OH+])OOC(=O)Cc1ccncc1 | 801.1 |
| dimethylphosphino | CC(=O)OOC(=O)CP(C)C | CC(=[OH+])OOC(=O)CP(C)C | 801.5 |
| cyclobutyl | CC(=O)OOC(=O)CC1CCC1 | CC(=[OH+])OOC(=O)CC1CCC1 | 802.7 |
| vinyl | C=CCC(=O)OOC(C)=O | C=CCC(=O)OOC(C)=[OH+] | 802.9 |
| isopropyl | CC(=O)OOC(=O)CC(C)C | CC(=[OH+])OOC(=O)CC(C)C | 803.8 |
| tert-butyl | CC(=O)OOC(=O)CC(C)(C)C | CC(=[OH+])OOC(=O)CC(C)(C)C | 808.0 |
| mercapto | CC(=O)OOC(=O)CS | CC(=[OH+])OOC(=O)CS | 808.5 |
| 4-fluorophenyl | CC(=O)OOC(=O)Cc1ccc(F)cc1 | CC(=[OH+])OOC(=O)Cc1ccc(F)cc1 | 811.3 |
| 4-chlorophenyl | CC(=O)OOC(=O)Cc1ccc(Cl)cc1 | CC(=[OH+])OOC(=O)Cc1ccc(Cl)cc1 | 811.4 |
| propynyl | CC#CCC(=O)OOC(C)=O | CC#CCC(=O)OOC(C)=[OH+] | 813.3 |
| trimethylsilyl | CC(=O)OOC(=O)C[Si](C)(C)C | CC(=[OH+])OOC(=O)C[Si](C)(C)C | 814.0 |
| fluoromethyl | CC(=O)OOC(=O)CCF | CC(=[OH+])OOC(=O)CCF | 815.4 |
| allyl | C=CCCC(=O)OOC(C)=O | C=CCCC(=O)OOC(C)=[OH+] | 822.1 |
| phenoxy | CC(=O)OOC(=O)COc1ccccc1 | CC(=[OH+])OOC(=O)COc1ccccc1 | 822.5 |
| phenyl | CC(=O)OOC(=O)Cc1ccccc1 | CC(=[OH+])OOC(=O)Cc1ccccc1 | 823.0 |
| 2-thienyl | CC(=O)OOC(=O)Cc1cccs1 | CC(=[OH+])OOC(=O)Cc1cccs1 | 826.1 |
| methylthio | CSCC(=O)OOC(C)=O | CSCC(=O)OOC(C)=[OH+] | 827.7 |
| cyanomethyl | CC(=O)OOC(=O)CCC#N | CC(=[OH+])OOC(=O)CCC#N | 830.4 |
| 2-furyl | CC(=O)OOC(=O)Cc1ccco1 | CC(=[OH+])OOC(=O)Cc1ccco1 | 831.8 |
| formyl | CC(=O)OOC(=O)CC=O | CC(=[OH+])OOC(=O)CC=O | 839.5 |
| 4-aminophenyl | CC(=O)OOC(=O)Cc1ccc(N)cc1 | CC(=[OH+])OOC(=O)Cc1ccc(N)cc1 | 840.1 |
| benzyl | CC(=O)OOC(=O)CCc1ccccc1 | CC(=[OH+])OOC(=O)CCc1ccccc1 | 840.5 |
| acetoxy | CC(=O)OCC(=O)OOC(C)=O | CC(=O)OCC(=O)OOC(C)=[OH+] | 843.7 |
| hydroxymethyl | CC(=O)OOC(=O)CCO | CC(=[OH+])OOC(=O)CCO | 843.9 |
| carboxy | CC(=O)OOC(=O)CC(=O)O | CC(=[OH+])OOC(=O)CC(=O)O | 850.0 |
| acetyl | CC(=O)CC(=O)OOC(C)=O | CC(=O)CC(=O)OOC(C)=[OH+] | 858.6 |
| carboxymethyl | CC(=O)OOC(=O)CCC(=O)O | CC(=[OH+])OOC(=O)CCC(=O)O | 861.5 |
| 2-hydroxyethyl | CC(=O)OOC(=O)CCCO | CC(=[OH+])OOC(=O)CCCO | 865.7 |
| methoxycarbonyl | COC(=O)CC(=O)OOC(C)=O | COC(=O)CC(=O)OOC(C)=[OH+] | 866.5 |
| 2-oxopropyl | CC(=O)CCC(=O)OOC(C)=O | CC(=O)CCC(=O)OOC(C)=[OH+] | 870.6 |
| acetamido | CC(=O)NCC(=O)OOC(C)=O | CC(=O)NCC(=O)OOC(C)=[OH+] | 879.6 |